Conformers (computed, gas phase, atoms numbered as in the SMILES, hydrogens last, from a machine-learned potential, ±0.1 kcal/mol)

**CC(=O)[C@]1(CN)CCCN[C@H]1C**

conformer: shape, ΔE (kcal/mol)
1: C1-C2-C4-C5 -100°; C2-C4-C5-N6 65°; C4-C5-N6-H18 -78°; C2 on C4 axial; C5 on C4 equatorial; C12 on C11 axial, 0.00
2: C1-C2-C4-C5 169°; C2-C4-C5-N6 -67°; C4-C5-N6-H18 59°; C2 on C4 equatorial; C5 on C4 axial; C12 on C11 equatorial, 0.08
3: C1-C2-C4-C5 -84°; C2-C4-C5-N6 -59°; C4-C5-N6-H18 50°; C2 on C4 axial; C5 on C4 equatorial; C12 on C11 axial, 0.21
4: C1-C2-C4-C5 46°; C2-C4-C5-N6 43°; C4-C5-N6-H18 -167°; C2 on C4 equatorial; C5 on C4 axial; C12 on C11 equatorial, 0.21
5: C1-C2-C4-C5 -165°; C2-C4-C5-N6 54°; C4-C5-N6-H18 169°; C2 on C4 equatorial; C5 on C4 axial; C12 on C11 equatorial; hydrogen bond N6-H···O3 2.22 Å, 1.03

**CC(=O)[C@]1(CN)CCCN[C@@H]1C**

1: C1-C2-C4-C5 165°; C2-C4-C5-N6 -63°; C4-C5-N6-H18 -164°; C2 on C4 axial; C5 on C4 equatorial; C12 on C11 equatorial, 0.00
2: C1-C2-C4-C5 105°; C2-C4-C5-N6 -68°; C4-C5-N6-H18 158°; C2 on C4 equatorial; C5 on C4 axial; C12 on C11 axial, 1.28
3: C1-C2-C4-C5 138°; C2-C4-C5-N6 -68°; C4-C5-N6-H18 -84°; C2 on C4 axial; C5 on C4 equatorial; C12 on C11 equatorial, 1.38
4: C1-C2-C4-C5 169°; C2-C4-C5-N6 177°; C4-C5-N6-H18 -89°; C2 on C4 axial; C5 on C4 equatorial; C12 on C11 equatorial, 1.85
5: C1-C2-C4-C5 -90°; C2-C4-C5-N6 177°; C4-C5-N6-H18 73°; C2 on C4 axial; C5 on C4 equatorial; C12 on C11 equatorial, 1.96

**CN[C@H]1CNCN[C@H]1C[C@@H](CCO)Cc1nc[nH]n1**

1: C1-N2-C3-C4 82°; N7-C8-C9-C10 -72°; C8-C9-C10-C11 147°; C9-C10-C11-C12 -76°; C10-C11-C12-O13 -67°; N2 on C3 equatorial; C9 on C8 axial; hydrogen bond N2-H···N16 2.28 Å, 0.00
2: C1-N2-C3-C4 158°; N7-C8-C9-C10 -140°; C8-C9-C10-C11 66°; C9-C10-C11-C12 67°; C10-C11-C12-O13 79°; N2 on C3 equatorial; C9 on C8 axial; hydrogen bond O13-H···N16 1.88 Å, 0.20
3: C1-N2-C3-C4 67°; N7-C8-C9-C10 -141°; C8-C9-C10-C11 82°; C9-C10-C11-C12 -57°; C10-C11-C12-O13 -174°; N2 on C3 equatorial; C9 on C8 axial; hydrogen bond N2-H···N19 2.13 Å, 1.67
4: C1-N2-C3-C4 158°; N7-C8-C9-C10 -138°; C8-C9-C10-C11 64°; C9-C10-C11-C12 30°; C10-C11-C12-O13 63°; N2 on C3 equatorial; C9 on C8 axial; hydrogen bond O13-H···N19 2.15 Å, 2.34
5: C1-N2-C3-C4 -30°; N7-C8-C9-C10 -52°; C8-C9-C10-C11 -178°; C9-C10-C11-C12 -57°; C10-C11-C12-O13 80°; N2 on C3 equatorial; C9 on C8 axial, 5.07

**CN[C@H]1CNCN[C@@H]1C[C@H](CCO)Cc1nc[nH]n1**

1: C1-N2-C3-C4 69°; N7-C8-C9-C10 125°; C8-C9-C10-C11 -87°; C9-C10-C11-C12 57°; C10-C11-C12-O13 -83°; N2 on C3 equatorial; C9 on C8 equatorial; hydrogen bond O13-H···N7 1.90 Å, 0.00
2: C1-N2-C3-C4 -58°; N7-C8-C9-C10 48°; C8-C9-C10-C11 178°; C9-C10-C11-C12 61°; C10-C11-C12-O13 61°; N2 on C3 equatorial; C9 on C8 equatorial, 0.73
3: C1-N2-C3-C4 78°; N7-C8-C9-C10 90°; C8-C9-C10-C11 72°; C9-C10-C11-C12 76°; C10-C11-C12-O13 -72°; N2 on C3 equatorial; C9 on C8 equatorial; hydrogen bond N2-H···O13 2.18 Å, 1.28
4: C1-N2-C3-C4 71°; N7-C8-C9-C10 54°; C8-C9-C10-C11 -165°; C9-C10-C11-C12 -74°; C10-C11-C12-O13 63°; N2 on C3 axial; C9 on C8 axial, 1.51
5: C1-N2-C3-C4 165°; N7-C8-C9-C10 51°; C8-C9-C10-C11 -176°; C9-C10-C11-C12 73°; C10-C11-C12-O13 179°; N2 on C3 axial; C9 on C8 axial, 1.58